**Computed conformers of C[C@H]1N[C@H](C=O)[C@]2([N+](=O)[O-])[C@@H](N1)[C@H](N(C)C)[C@@H](CN)C[C@H]2/C=N/O (isolated molecules, atoms numbered as in the SMILES, hydrogens last, ±0.1 kcal/mol)**

conformer: shape | relative energy (kcal/mol)
1: N3-C4-C5-O6 -25°; C4-C7-N8-O9 -83°; C11-C13-N14-C15 86°; C13-C17-C18-N19 -175°; C17-C18-N19-H44 163°; C1 on C2 axial; C5 on C4 equatorial; N8 on C7 axial; C21 on C7 equatorial; C13 on C11 equatorial; C4 on C7 equatorial; N8 on C7 axial; N12 on C11 equatorial; N14 on C13 equatorial; C18 on C17 equatorial; C22 on C21 equatorial; hydrogen bond N12-H···O9 2.20 Å | 0.00
2: N3-C4-C5-O6 -113°; C4-C7-N8-O9 -55°; C11-C13-N14-C15 -70°; C13-C17-C18-N19 60°; C17-C18-N19-H44 -58°; C1 on C2 axial; C5 on C4 equatorial; N8 on C7 axial; C21 on C7 equatorial; C13 on C11 equatorial; C4 on C7 equatorial; N8 on C7 axial; N12 on C11 equatorial; N14 on C13 equatorial; C18 on C17 equatorial; C22 on C21 equatorial; hydrogen bond N3-H···O9 2.26 Å | 2.86
3: N3-C4-C5-O6 -127°; C4-C7-N8-O9 155°; C11-C13-N14-C15 143°; C13-C17-C18-N19 -177°; C17-C18-N19-H44 71°; C1 on C2 axial; C5 on C4 equatorial; N8 on C7 axial; C21 on C7 equatorial; C13 on C11 equatorial; C4 on C7 equatorial; N8 on C7 axial; N12 on C11 equatorial; N14 on C13 equatorial; C18 on C17 equatorial; C22 on C21 equatorial; hydrogen bond N3-H···O10 2.17 Å; hydrogen bond N12-H···N14 2.19 Å | 3.14
4: N3-C4-C5-O6 4°; C4-C7-N8-O9 34°; C11-C13-N14-C15 85°; C13-C17-C18-N19 -83°; C17-C18-N19-H44 -176°; hydrogen bond N19-H···N14 2.25 Å | 5.22
5: N3-C4-C5-O6 -125°; C4-C7-N8-O9 -65°; C11-C13-N14-C15 88°; C13-C17-C18-N19 59°; C17-C18-N19-H44 81°; C1 on C2 axial; C5 on C4 equatorial; N8 on C7 axial; C21 on C7 equatorial; C13 on C11 equatorial; C4 on C7 equatorial; N8 on C7 axial; N12 on C11 equatorial; N14 on C13 equatorial; C18 on C17 equatorial; C22 on C21 equatorial; hydrogen bond N12-H···O9 2.18 Å | 6.24